# Computed reaction energies (isolated molecules, 298.15 K, ±1.7 to 5 kJ/mol)

reaction: type; reaction enthalpy (kJ/mol)
CCC1CN(C(F)(F)F)CCO1 + methane (C) → ethane (CC) + CC1CN(C(F)(F)F)CCO1: exchange of groups with methane; 11
CCC1CN(C(F)(F)F)CCO1 + chlorine (ClCl) → CCC1(Cl)CN(C(F)(F)F)CCO1 + hydrogen chloride (Cl): chlorination of a saturated carbon; -138
CCC1CN(C(F)(F)F)CCO1 + chlorine (ClCl) → CC(Cl)C1CN(C(F)(F)F)CCO1 + hydrogen chloride (Cl): chlorination of a saturated carbon; -122
Cc1ccc2ccccc2c1 + nitric acid (O[N+](=O)[O-]) → Cc1ccc2c([N+](=O)[O-])cccc2c1 + water (O): nitration of the aromatic ring with nitric acid; -114
Cc1ccc2ccccc2c1 + nitric acid (O[N+](=O)[O-]) → Cc1ccc2cc([N+](=O)[O-])ccc2c1 + water (O): nitration of the aromatic ring with nitric acid; -131
Cc1ccc2ccccc2c1 + chlorine (ClCl) → ClCc1ccc2ccccc2c1 + hydrogen chloride (Cl): chlorination of a saturated carbon; -114
Cc1ccc2ccccc2c1 + chlorine (ClCl) → Cc1cc2ccccc2cc1Cl + hydrogen chloride (Cl): chlorination of the aromatic ring; -126
O=C(OC(C=NO)Oc1nc(C(F)F)c[nH]1)c1nnns1 + methane (C) → C=NO + CC(OC(=O)c1nnns1)Oc1nc(C(F)F)c[nH]1: exchange of groups with methane; 4
O=C(OC(C=NO)Oc1nc(C(F)F)c[nH]1)c1nnns1 + chlorine (ClCl) → O=C(OC(C=NO)Oc1nc(C(F)(F)Cl)c[nH]1)c1nnns1 + hydrogen chloride (Cl): chlorination of a saturated carbon; -120
O=C(OC(C=NO)Oc1nc(C(F)F)c[nH]1)c1nnns1 + hydrogen ([H][H]) → O=C(OC(CNO)Oc1nc(C(F)F)c[nH]1)c1nnns1: hydrogenation of the C=N bond; -84
O=C(OC(C=NO)Oc1nc(C(F)F)c[nH]1)c1nnns1 + nitric acid (O[N+](=O)[O-]) → O=C(OC(C=NO)Oc1nc(C(F)F)c([N+](=O)[O-])[nH]1)c1nnns1 + water (O): nitration of the aromatic ring with nitric acid; -102
CC(=O)NCC(N)CC=O + methane (C) → CC(=O)NCCN + propanal (CCC=O): exchange of groups with methane; 28
CC(=O)NCC(N)CC=O + hydrogen ([H][H]) → CC(=O)NCC(N)CCO: hydrogenation of the C=O bond; -72
CC(=O)NCC(N)CC=O + hydroxylamine (NO) → CC(=O)NCC(N)CC=NO + water (O): oxime formation; -49
CC(=O)NCC(N)CC=O + water (O) → CC(=O)NCC(N)CC(O)O: hydration of the carbonyl group; -37
Fc1cnccn1 + chlorine (ClCl) → Fc1cnc(Cl)cn1 + hydrogen chloride (Cl): chlorination of the aromatic ring; -119
Fc1cnccn1 + chlorine (ClCl) → Fc1nccnc1Cl + hydrogen chloride (Cl): chlorination of the aromatic ring; -117
Fc1cnccn1 + nitric acid (O[N+](=O)[O-]) → O=[N+]([O-])c1cnc(F)cn1 + water (O): nitration of the aromatic ring with nitric acid; -105
Fc1cnccn1 + nitric acid (O[N+](=O)[O-]) → O=[N+]([O-])c1cncc(F)n1 + water (O): nitration of the aromatic ring with nitric acid; -103
CCC#CCF + methane (C) → ethylacetylene (C#CCC) + CCF: exchange of groups with methane; 7
CCC#CCF + chlorine (ClCl) → CCC#CC(F)Cl + hydrogen chloride (Cl): chlorination of a saturated carbon; -118
CCC#CCF + hydrogen ([H][H]) → CCC=CCF: hydrogenation of the C#C bond to C=C; -173
CCC#CCF + chlorine (ClCl) → FCC#CCCCl + hydrogen chloride (Cl): chlorination of a saturated carbon; -116
C=CCc1nccc(-c2ccncc2)n1 + bromine (BrBr) → BrCC(Br)Cc1nccc(-c2ccncc2)n1: addition of bromine to the C=C bond; -128
C=CCc1nccc(-c2ccncc2)n1 + nitric acid (O[N+](=O)[O-]) → C=CCc1ncc([N+](=O)[O-])c(-c2ccncc2)n1 + water (O): nitration of the aromatic ring with nitric acid; -91
C=CCc1nccc(-c2ccncc2)n1 + hydrogen chloride (Cl) → CC(Cl)Cc1nccc(-c2ccncc2)n1: addition of hydrogen chloride to the C=C bond; -76
C=CCc1nccc(-c2ccncc2)n1 + hydrogen bromide (Br) → CC(Br)Cc1nccc(-c2ccncc2)n1: addition of hydrogen bromide to the C=C bond; -86
C#CC(Cl)Cl + water (O) → C#CC(O)Cl + hydrogen chloride (Cl): exchange of chlorine for hydroxyl; -9
C#CC(Cl)Cl + methane (C) → acetylene (C#C) + CC(Cl)Cl: exchange of groups with methane; -8
C#CC(Cl)Cl + methane (C) → propyne (C#CC) + dichloromethane (ClCCl): exchange of groups with methane; -10
C#CC(Cl)Cl + hydrogen ([H][H]) → C=CC(Cl)Cl: hydrogenation of the C#C bond to C=C; -196
CC(=O)C(CCC(C)(C)C)CC1CC1 + hydrogen ([H][H]) → CCCCC(CCC(C)(C)C)C(C)=O: opening of the three-membered ring with hydrogen; -142
CC(=O)C(CCC(C)(C)C)CC1CC1 + chlorine (ClCl) → CC(=O)C(CCC(C)(C)C)CC1(Cl)CC1 + hydrogen chloride (Cl): chlorination of a saturated carbon; -125
CC(=O)C(CCC(C)(C)C)CC1CC1 + hydrogen cyanide (C#N) → CC(C)(C)CCC(CC1CC1)C(C)(O)C#N: addition of hydrogen cyanide to the carbonyl group; -28
CC(=O)C(CCC(C)(C)C)CC1CC1 + water (O) → CC(C)(C)CCC(CC1CC1)C(C)(O)O: hydration of the carbonyl group; -7
S=C(S)CCl + methane (C) → CC(=S)S + chloromethane (CCl): exchange of groups with methane; 3
S=C(S)CCl + methane (C) → chloroethane (CCCl) + S=CS: exchange of groups with methane; 14
S=C(S)CCl + chlorine (ClCl) → S=C(S)C(Cl)Cl + hydrogen chloride (Cl): chlorination of a saturated carbon; -104
S=C(S)CCl + water (O) → OCC(=S)S + hydrogen chloride (Cl): exchange of chlorine for hydroxyl; 14
CC(=O)c1ccc2cccc(S(C)(=O)=O)c2c1 + water (O) → CC(O)(O)c1ccc2cccc(S(C)(=O)=O)c2c1: hydration of the carbonyl group; -13
CC(=O)c1ccc2cccc(S(C)(=O)=O)c2c1 + chlorine (ClCl) → CC(=O)c1ccc2cccc(S(=O)(=O)CCl)c2c1 + hydrogen chloride (Cl): chlorination of a saturated carbon; -96
CC(=O)c1ccc2cccc(S(C)(=O)=O)c2c1 + methane (C) → ethane (CC) + CS(=O)(=O)c1cccc2ccc(C=O)cc12: exchange of groups with methane; 38
CC(=O)c1ccc2cccc(S(C)(=O)=O)c2c1 + methylamine (CN) → CN=C(C)c1ccc2cccc(S(C)(=O)=O)c2c1 + water (O): imine formation with methylamine; -3
COc1cccc(C(=O)COC(C)=O)c1 + water (O) → COc1cccc(C(O)(O)COC(C)=O)c1: hydration of the carbonyl group; -22
COc1cccc(C(=O)COC(C)=O)c1 + chlorine (ClCl) → CC(=O)OCC(=O)c1cccc(OCCl)c1 + hydrogen chloride (Cl): chlorination of a saturated carbon; -122
COc1cccc(C(=O)COC(C)=O)c1 + hydrogen ([H][H]) → COc1cccc(C(O)COC(C)=O)c1: hydrogenation of the C=O bond; -59
COc1cccc(C(=O)COC(C)=O)c1 + nitric acid (O[N+](=O)[O-]) → COc1cccc(C(=O)COC(C)=O)c1[N+](=O)[O-] + water (O): nitration of the aromatic ring with nitric acid; -85